# Electron affinities of radicals (calculated, gas phase, 298.15 K, from a machine-learned potential, ±0.5 kcal/mol)

{"radical": "[CH2]C(=O)c1ccnc(C(C)C)c1", "anion": "[CH2-]C(=O)c1ccnc(C(C)C)c1", "electron_affinity_kcal_per_mol": 54.1}